Enthalpies of homolysis, computed (gas phase, 298.15 K, ±2 kJ/mol)

O=C(O)c1cscc1O:

bond: radicals formed | enthalpy of homolysis (kJ/mol)
C-O: O=[C]c1cscc1O + [OH] (hydroxyl radical) | 466
C-C: O=[C]O + Oc1[c]csc1 | 483
C-O: O=C(O)c1[c]csc1 + [OH] (hydroxyl radical) | 492
O-H: [O]C(=O)c1cscc1O + [H] (hydrogen atom) | 474
C-H: O=C(O)c1[c]scc1O + [H] (hydrogen atom) | 497
C-H: O=C(O)c1cs[c]c1O + [H] (hydrogen atom) | 503
O-H: [O]c1cscc1C(=O)O + [H] (hydrogen atom) | 366

O=C(O)c1cscc1S:

C-O: O=[C]c1cscc1S + [OH] (hydroxyl radical) | 458
C-C: O=[C]O + Sc1[c]csc1 | 464
C-S: O=C(O)c1[c]csc1 + [SH] (sulfanyl radical) | 384
O-H: [O]C(=O)c1cscc1S + [H] (hydrogen atom) | 465
C-H: O=C(O)c1[c]scc1S + [H] (hydrogen atom) | 497
C-H: O=C(O)c1cs[c]c1S + [H] (hydrogen atom) | 498
S-H: O=C(O)c1cscc1[S] + [H] (hydrogen atom) | 339

O=Cc1cscc1Br:

C-C: [CH]=O (formyl radical) + Brc1[c]csc1 | 426
C-Br: O=Cc1[c]csc1 + [Br] (bromine atom) | 348
C-H: O=[C]c1cscc1Br + [H] (hydrogen atom) | 381
C-H: O=Cc1[c]scc1Br + [H] (hydrogen atom) | 500
C-H: O=Cc1cs[c]c1Br + [H] (hydrogen atom) | 500

O=Cc1cscc1CO:

C-C: [CH]=O (formyl radical) + OCc1[c]csc1 | 439
C-C: O=Cc1[c]csc1 + [CH2]O | 443
C-O: [CH2]c1cscc1C=O + [OH] (hydroxyl radical) | 354
C-H: O=[C]c1cscc1CO + [H] (hydrogen atom) | 385
C-H: O=Cc1[c]scc1CO + [H] (hydrogen atom) | 494
C-H: O=Cc1cs[c]c1CO + [H] (hydrogen atom) | 495
C-H: O=Cc1cscc1[CH]O + [H] (hydrogen atom) | 341
O-H: [O]Cc1cscc1C=O + [H] (hydrogen atom) | 447

O=Cc1cscc1Cl:

C-C: [CH]=O (formyl radical) + Clc1[c]csc1 | 426
C-Cl: O=Cc1[c]csc1 + [Cl] (chlorine atom) | 408
C-H: O=[C]c1cscc1Cl + [H] (hydrogen atom) | 382
C-H: O=Cc1[c]scc1Cl + [H] (hydrogen atom) | 500
C-H: O=Cc1cs[c]c1Cl + [H] (hydrogen atom) | 501

O=Cc1cscc1F:

C-C: [CH]=O (formyl radical) + Fc1[c]csc1 | 425
C-F: O=Cc1[c]csc1 + [F] (fluorine atom) | 522
C-H: O=[C]c1cscc1F + [H] (hydrogen atom) | 382
C-H: O=Cc1[c]scc1F + [H] (hydrogen atom) | 501
C-H: O=Cc1cs[c]c1F + [H] (hydrogen atom) | 504